## Reaction enthalpies from bond strengths, calculated (gas phase, 298.15 K, bond dissociation enthalpies in kJ/mol, ±2 kJ/mol)

CS(=O)(=O)c1ccnc(Cl)c1 + Cl → CS(=O)(=O)c1ccnc(Cl)c1Cl + [H][H]; broken C-H in CS(=O)(=O)c1ccnc(Cl)c1 484.9, Cl-H in Cl 431.1; formed C-Cl in CS(=O)(=O)c1ccnc(Cl)c1Cl 393.8, H-H in [H][H] 435.4; ΔH 916.0 - 829.2 = 86.8 kJ/mol